Conformers, computed (isolated molecules, atoms numbered as in the SMILES, hydrogens last, ±0.1 kcal/mol):

**C[C@@H](c1ccccc1)[C@@H]1Cc2nccnc2O1**

conformer: shape | ΔE (kcal/mol)
1: C1-C2-C3-C4 25°; C1-C2-C9-C10 -75° | 0.00
2: C1-C2-C3-C4 -121°; C1-C2-C9-C10 176° | 0.35
3: C1-C2-C3-C4 54°; C1-C2-C9-C10 63° | 1.20
4: C1-C2-C3-C4 117°; C1-C2-C9-C10 -61° | 4.12

**CSC/C=C/OC(C)=O**

1: C1-S2-C3-C4 -67°; S2-C3-C4-C5 112°; C4-C5-O6-C7 176°; C5-O6-C7-C8 178° | 0.00
2: C1-S2-C3-C4 170°; S2-C3-C4-C5 113°; C4-C5-O6-C7 -176°; C5-O6-C7-C8 -178° | 1.47
3: C1-S2-C3-C4 71°; S2-C3-C4-C5 116°; C4-C5-O6-C7 -177°; C5-O6-C7-C8 -179° | 1.75

**COc1ccc(CC(=O)OCN(C)C)cc1**

1: C1-O2-C3-C4 1°; C5-C6-C7-C8 100°; C6-C7-C8-O9 97°; C7-C8-O10-C11 168°; C8-O10-C11-N12 -99° | 0.00
2: C1-O2-C3-C4 -179°; C5-C6-C7-C8 90°; C6-C7-C8-O9 105°; C7-C8-O10-C11 173°; C8-O10-C11-N12 -165° | 1.23
3: C1-O2-C3-C4 -179°; C5-C6-C7-C8 90°; C6-C7-C8-O9 103°; C7-C8-O10-C11 172°; C8-O10-C11-N12 -169° | 1.25
4: C1-O2-C3-C4 -1°; C5-C6-C7-C8 101°; C6-C7-C8-O9 103°; C7-C8-O10-C11 173°; C8-O10-C11-N12 -163° | 1.35
5: C1-O2-C3-C4 1°; C5-C6-C7-C8 105°; C6-C7-C8-O9 97°; C7-C8-O10-C11 174°; C8-O10-C11-N12 -174° | 1.40

**CC(C)(C)[C@@H]1C=C(c2cccs2)C1**

1: C1-C2-C5-C6 169°; C6-C7-C8-C9 179° | 0.00
2: C1-C2-C5-C6 -72°; C6-C7-C8-C9 -2° | 0.79

**CC(C)(C)C[C@@](O)(C#N)CC(=O)O**

1: C1-C2-C5-C6 -166°; C2-C5-C6-O7 -49°; C5-C6-O7-H25 -171°; C5-C6-C10-C11 180°; C6-C10-C11-O12 -27°; hydrogen bond O7-H···O12 1.95 Å | 0.00
2: C1-C2-C5-C6 -168°; C2-C5-C6-O7 -45°; C5-C6-O7-H25 -68°; C5-C6-C10-C11 68°; C6-C10-C11-O12 21°; hydrogen bond O7-H···O12 1.97 Å | 1.47
3: C1-C2-C5-C6 78°; C2-C5-C6-O7 70°; C5-C6-O7-H25 -179°; C5-C6-C10-C11 -176°; C6-C10-C11-O12 -29°; hydrogen bond O7-H···O12 1.98 Å | 2.08
4: C1-C2-C5-C6 -166°; C2-C5-C6-O7 -48°; C5-C6-O7-H25 -172°; C5-C6-C10-C11 -170°; C6-C10-C11-O12 138° | 2.48
5: C1-C2-C5-C6 -165°; C2-C5-C6-O7 -156°; C5-C6-O7-H25 -172°; C5-C6-C10-C11 -173°; C6-C10-C11-O12 135° | 3.97

**CC(C)[C@@H]1CC[C@@H]1c1ccc(C(F)(F)F)cc1**

1: C1-C2-C4-C5 -60°; C6-C7-C8-C9 150°; C10-C11-C12-F13 90° | 0.00
2: C1-C2-C4-C5 177°; C6-C7-C8-C9 154°; C10-C11-C12-F13 89° | 1.23
3: C1-C2-C4-C5 -86°; C6-C7-C8-C9 171°; C10-C11-C12-F13 89° | 2.65
4: C1-C2-C4-C5 178°; C6-C7-C8-C9 -22°; C10-C11-C12-F13 -152° | 3.03
5: C1-C2-C4-C5 53°; C6-C7-C8-C9 176°; C10-C11-C12-F13 89° | 3.23